Electron affinities of radicals, calculated (isolated molecules, 298.15 K, from a machine-learned potential, ±1.9 kJ/mol):

radical,anion,electron affinity (kJ/mol)
CC=C([O])CCC,CC=C([O-])CCC,159.7
NC1[N]C(=O)C1CCl,NC1[N-]C(=O)C1CCl,309.1
[CH2]C(=O)C1=CCCC1,[CH2-]C(=O)C1=CCCC1,182.7
CC#CC(C)([O])O,CC#CC(C)([O-])O,258.2
[O]N=Cc1ccnnn1,[O-]N=Cc1ccnnn1,256.1
Cc1nc(C([NH])=O)cs1,Cc1nc(C([NH-])=O)cs1,286.3